## Electron affinities of radicals (calculated, gas phase, 298.15 K, machine-learned potential, ±2 kJ/mol)

radical: anion | electron affinity (kJ/mol)
CC([CH]C#N)CC1CC1: CC([CH-]C#N)CC1CC1 | 140.2